Bond strengths (computed, isolated molecules, 298.15 K, from a machine-learned potential, ±2 kJ/mol)

Cc1cccc(NCC(C)(C)C)c1:

bond,radicals formed,bond dissociation enthalpy (kJ/mol)
C-C,[CH3] + CC(C)(C)CNc1c[c]ccc1,429.6
C-N,Cc1c[c]ccc1 + CC(C)(C)C[NH],414.6
C-N,Cc1cccc([NH])c1 + [CH2]C(C)(C)C,305.6
C-C,[CH2]Nc1cccc(C)c1 + C[C](C)C,325.4
C-C,C[C](C)CNc1cccc(C)c1 + [CH3],363.1
C-H,[CH2]c1cccc(NCC(C)(C)C)c1 + [H],373.9
C-H,Cc1[c]ccc(NCC(C)(C)C)c1 + [H],475.2
C-H,Cc1c[c]cc(NCC(C)(C)C)c1 + [H],469.1
C-H,Cc1cc[c]c(NCC(C)(C)C)c1 + [H],470.8
N-H,Cc1cccc([N]CC(C)(C)C)c1 + [H],362.2
C-H,Cc1cccc(N[CH]C(C)(C)C)c1 + [H],381.2
C-H,[CH2]C(C)(C)CNc1cccc(C)c1 + [H],423.6
C-H,Cc1[c]c(NCC(C)(C)C)ccc1 + [H],469.3

COC(=O)C1CN(C#N)CCO1:

bond,radicals formed,bond dissociation enthalpy (kJ/mol)
C-O,[CH3] + N#CN1CCOC(C([O])=O)C1,374.3
C-O,C[O] + N#CN1CCOC([C]=O)C1,419.2
C-C,CO[C]=O + N#CN1C[CH]OCC1,371.0
C-N,COC(=O)C1C[N]CCO1 + [C]#N,457.8
C-H,[CH2]OC(=O)C1CN(C#N)CCO1 + [H],420.5
C-H,COC(=O)[C]1CN(C#N)CCO1 + [H],373.1
C-H,COC(=O)C1[CH]N(C#N)CCO1 + [H],400.0
C-H,COC(=O)C1CN(C#N)[CH]CO1 + [H],405.9
C-H,COC(=O)C1CN(C#N)C[CH]O1 + [H],411.3

ClC1CC2CCOCC12:

bond,radicals formed,bond dissociation enthalpy (kJ/mol)
C-Cl,[Cl] + [CH]1CC2CCOCC12,371.2
C-H,Cl[C]1CC2CCOCC12 + [H],411.8
C-H,ClC1[CH]C2CCOCC12 + [H],430.2
C-H,ClC1C[C]2CCOCC21 + [H],418.5
C-H,ClC1CC2[CH]COCC12 + [H],410.7
C-H,ClC1CC2C[CH]OCC12 + [H],403.5
C-H,ClC1CC2CCO[CH]C12 + [H],395.4
C-H,ClC1CC2CCOC[C]12 + [H],422.9